Enthalpies of isomers (computed, isolated molecules, 298.15 K)

**C6H9BO3 (±0.5 kcal/mol)**

isomer	ΔH relative to the lowest isomer listed (kcal/mol)
O=CC1=CCC[C@H]1B(O)O	0.0
CC(=O)C1=C[C@H](B(O)O)C1	22.8
CC(=O)CC1=C[C@H]1B(O)O	43.6

**C8H16O (±0.4 kcal/mol)**

isomer	ΔH relative to the lowest isomer listed (kcal/mol)
CC(=O)CCC(C)(C)C	0.0
CCC[C@H](C=O)C(C)C	8.8
CC[C@H](CC=O)C(C)C	9.8

**C11H10N2O3 (±0.7 kcal/mol)**

isomer	ΔH relative to the lowest isomer listed (kcal/mol)
N#Cc1ccc(CN(C=O)CC(=O)O)cc1	0.0
N#Cc1ccc(CC(=N)OCC(=O)O)cc1	7.3
N#Cc1ccc(C[C@H](CC(=O)O)N=O)cc1	50.7
CC(=O)O[C@H](Cc1ccc(C#N)cc1)N=O	56.7
N#Cc1ccc([C@H](CC=O)C[N+](=O)[O-])cc1	79.9
N#C[C@H](CC=O)Cc1ccc([N+](=O)[O-])cc1	80.5
C#CC[C@H](Cc1ccc([N+](=O)[O-])cc1)N=O	160.0
C#CCC[C@H](N=O)c1ccc([N+](=O)[O-])cc1	161.2

**C15H19F2N3O3S (±1 kcal/mol)**

isomer	ΔH relative to the lowest isomer listed (kcal/mol)
NS(=O)(=O)[C@]1(/N=C/[C@@H]2CCc3cccnc3C2)CCO[C@H]1C(F)F	0.0
C#C[C@]1(C(F)F)C[C@@H](OCC)C[C@@H]1N(Cc1cnsn1)C(=O)OC	28.9

**C18H28N2O2 (±0.3 kcal/mol)**

isomer	ΔH relative to the lowest isomer listed (kcal/mol)
CN([C@H]1CC[C@H]2CCCCCC[C@@H]21)[C@H]1c2c[nH]c(O)c2[C@H]1O	0.0
CN([C@H]1CC[C@H]2CCCCCC[C@H]21)[C@H]1c2c[nH]c(O)c2[C@H]1O	0.8
CN([C@H]1CC[C@@H]2CCCCCC[C@H]21)[C@H]1c2c[nH]c(O)c2[C@@H]1O	3.5
CN([C@H]1CC[C@H]2CCCCCC[C@H]21)[C@@H]1c2c[nH]c(O)c2[C@@H]1O	4.3

**C5H6BNO3S (±0.2 kcal/mol)**

isomer	ΔH relative to the lowest isomer listed (kcal/mol)
O/N=C/OB(O)c1cccs1	0.0
O/N=C\OB(O)c1cccs1	1.6